## Dissociation curves, calculated (gas phase, molecules kept rigid in the shapes that they have in contact, zero with the same shapes far apart, ±0.1 kcal/mol)

### guanidinium, NC(N)=[NH2+] and acrolein, C=CC=O, H···O

distance (Å): interaction energy (kcal/mol)
1.52: -16.8
1.72: -21.6
1.92: -22.7
2.12: -22.1
2.32: -20.6
2.62: -18.0
2.92: -15.4
3.42: -11.9
3.92: -9.3
4.92: -6.1
5.92: -4.3
7.92: -2.4

### dimethyl sulfone, CS(C)(=O)=O and glyoxal, O=CC=O, S···C

3.17: -3.6
3.37: -6.4
3.57: -7.1
3.77: -6.7
3.97: -6.0
4.27: -4.7
4.57: -3.6
5.07: -2.3
5.57: -1.5
6.57: -0.7
7.57: -0.4
9.57: -0.2

### C=CCN and tetrahydrofuran, C1CCOC1, N···O

2.64: -1.5
2.84: -4.2
3.04: -4.8
3.24: -4.5
3.44: -3.9
3.74: -2.9
4.04: -2.1
4.54: -1.2
5.04: -0.8
6.04: -0.3
7.04: -0.2
9.04: -0.1

### bromide, [Br-] and dimethyl disulfide, CSSC, Br···H

2.27: -10.2
2.47: -12.1
2.67: -12.5
2.87: -12.2
3.07: -11.5
3.37: -10.2
3.67: -8.9
4.17: -7.0
4.67: -5.5
5.67: -3.6
6.67: -2.4
8.67: -1.4

### C=C(C)[C@@H](C)N and acetamide, CC(N)=O, N···H

1.62: -5.0
1.82: -9.2
2.02: -10.1
2.22: -9.6
2.42: -8.4
2.72: -6.5
3.02: -4.8
3.52: -2.9
4.02: -1.7
5.02: -0.7
6.02: -0.3
8.02: -0.1

### c1cnc[nH]1 and formamide, NC=O, H···O

1.53: -4.0
1.73: -8.4
1.93: -9.3
2.13: -8.8
2.33: -7.7
2.63: -6.0
2.93: -4.5
3.43: -2.8
3.93: -1.8
4.93: -0.8
5.93: -0.5
7.93: -0.2